## Calculated conformers (isolated molecules, atoms numbered as in the SMILES, hydrogens last, machine-learned potential, ±0.4 kJ/mol)

### CC(=O)[C@H]1O[C@@H]1CC#N

conformer: shape | energy above the lowest (kJ/mol)
- 1: C1-C2-C4-O5 -13°; O5-C6-C7-C8 83° | 0.00
- 2: C1-C2-C4-O5 150°; O5-C6-C7-C8 -51° | 4.31
- 3: C1-C2-C4-O5 156°; O5-C6-C7-C8 -157° | 4.68

### C(=C/[C@H]1CCCCO1)/c1cccc2cnccc12

- 1: C1-C2-C3-C4 118°; C2-C1-C9-C10 -123°; C2 on C3 equatorial | 0.00
- 2: C1-C2-C3-C4 102°; C2-C1-C9-C10 83°; C2 on C3 equatorial | 4.30
- 3: C1-C2-C3-C4 -148°; C2-C1-C9-C10 125°; C2 on C3 equatorial | 10.84
- 4: C1-C2-C3-C4 -118°; C2-C1-C9-C10 -107°; C2 on C3 equatorial | 12.83
- 5: C1-C2-C3-C4 -100°; C2-C1-C9-C10 81°; C2 on C3 equatorial | 13.92

### C(=C\[C@H]1CCCCO1)/c1cccc2cnccc12

- 1: C1-C2-C3-C4 -121°; C2-C1-C9-C10 -37°; C2 on C3 equatorial | 0.00
- 2: C1-C2-C3-C4 -120°; C2-C1-C9-C10 36°; C2 on C3 equatorial | 0.08
- 3: C1-C2-C3-C4 12°; C2-C1-C9-C10 -138°; C2 on C3 equatorial | 8.91
- 4: C1-C2-C3-C4 -130°; C2-C1-C9-C10 -39° | 22.79